Electron affinities of radicals (calculated, gas phase, 298.15 K, ±0.5 kcal/mol)

radical: anion; electron affinity (kcal/mol)
[CH2]C(=O)NCOC(=O)NCOC: [CH2-]C(=O)NCOC(=O)NCOC; 46.6
CN(C)C(=O)[CH]CCO: CN(C)C(=O)[CH-]CCO; 47.6
CN(C)C(=O)CCC[O]: CN(C)C(=O)CCC[O-]; 52.0
COCNC(=O)OC[N]C(C)=O: COCNC(=O)OC[N-]C(C)=O; 73.6
COC[N]C(=O)OCNC(C)=O: COC[N-]C(=O)OCNC(C)=O; 75.3
[C]#CC1CC(Cc2ccccc2)CO1: [C-]#CC1CC(Cc2ccccc2)CO1; 75.6
O=Cc1cnc([S])cn1: O=Cc1cnc([S-])cn1; 79.1